**Computed conformers (isolated molecules, atoms numbered as in the SMILES, hydrogens last, ±0.4 kJ/mol)**

**O/N=C/[C@@H]1C[C@@H]2CC[C@@H](CS)C[C@@H]2C1**

conformer  shape                                                                                                                                        relative energy (kJ/mol)
1          H15-O1-N2-C3 180°; N2-C3-C4-C5 -123°; C8-C9-C10-S11 -174°; C9-C10-S11-H28 67°; C5 on C6 equatorial; C10 on C9 equatorial; C14 on C13 axial   0.00
2          H15-O1-N2-C3 -180°; N2-C3-C4-C5 120°; C8-C9-C10-S11 -64°; C9-C10-S11-H28 -67°; C5 on C6 equatorial; C10 on C9 equatorial; C14 on C13 axial   1.07
3          H15-O1-N2-C3 -179°; N2-C3-C4-C5 120°; C8-C9-C10-S11 -172°; C9-C10-S11-H28 -72°; C5 on C6 equatorial; C10 on C9 equatorial; C14 on C13 axial  1.08
4          H15-O1-N2-C3 -180°; N2-C3-C4-C5 -123°; C8-C9-C10-S11 61°; C9-C10-S11-H28 77°; C5 on C6 equatorial; C10 on C9 equatorial; C14 on C13 axial    1.90
5          H15-O1-N2-C3 179°; N2-C3-C4-C5 1°; C8-C9-C10-S11 -174°; C9-C10-S11-H28 65°; C5 on C6 equatorial; C10 on C9 equatorial; C14 on C13 axial      2.22

**O/N=C/[C@@H]1C[C@H]2CC[C@@H](CS)C[C@H]2C1**

conformer  shape                                                                         relative energy (kJ/mol)
1          H15-O1-N2-C3 179°; N2-C3-C4-C5 1°; C8-C9-C10-S11 -64°; C9-C10-S11-H28 64°     0.00
2          H15-O1-N2-C3 180°; N2-C3-C4-C5 -122°; C8-C9-C10-S11 -63°; C9-C10-S11-H28 67°  0.08
3          H15-O1-N2-C3 -179°; N2-C3-C4-C5 115°; C8-C9-C10-S11 61°; C9-C10-S11-H28 -72°  0.85
4          H15-O1-N2-C3 -180°; N2-C3-C4-C5 118°; C8-C9-C10-S11 64°; C9-C10-S11-H28 72°   1.40
5          H15-O1-N2-C3 180°; N2-C3-C4-C5 -3°; C8-C9-C10-S11 -65°; C9-C10-S11-H28 -63°   2.41

**O/N=C/[C@H]1C[C@@H]2C[C@@H](CS)CC[C@H]2C1**

conformer  shape                                                                                                                                     relative energy (kJ/mol)
1          H15-O1-N2-C3 -180°; N2-C3-C4-C5 125°; C7-C8-C9-S10 -60°; C8-C9-S10-H26 -62°; C5 on C6 equatorial; C9 on C8 axial; C14 on C13 equatorial   0.00
2          H15-O1-N2-C3 -179°; N2-C3-C4-C5 0°; C7-C8-C9-S10 -171°; C8-C9-S10-H26 63°; C5 on C6 equatorial; C9 on C8 axial; C14 on C13 equatorial     2.12
3          H15-O1-N2-C3 -179°; N2-C3-C4-C5 -2°; C7-C8-C9-S10 -62°; C8-C9-S10-H26 77°; C5 on C6 equatorial; C9 on C8 axial; C14 on C13 equatorial     2.38
4          H15-O1-N2-C3 -179°; N2-C3-C4-C5 124°; C7-C8-C9-S10 -173°; C8-C9-S10-H26 175°; C5 on C6 equatorial; C9 on C8 axial; C14 on C13 equatorial  3.03
5          H15-O1-N2-C3 180°; N2-C3-C4-C5 -117°; C7-C8-C9-S10 -61°; C8-C9-S10-H26 -175°; C5 on C6 equatorial; C9 on C8 axial; C14 on C13 equatorial  4.83

**O/N=C/[C@@H]1C[C@@H]2CCC[C@@H]2O1**

conformer  shape                                 relative energy (kJ/mol)
1          H12-O1-N2-C3 179°; N2-C3-C4-C5 -115°  0.00
2          H12-O1-N2-C3 -179°; N2-C3-C4-C5 -15°  3.24
3          H12-O1-N2-C3 179°; N2-C3-C4-C5 -114°  7.97
4          H12-O1-N2-C3 179°; N2-C3-C4-C5 -20°   10.76